Computed conformers of CN[C@H]1[C@H](O)[C@H](F)C[C@@H]1S(N)(=O)=O (isolated molecules, atoms numbered as in the SMILES, hydrogens last, ±0.1 kcal/mol):

conformer: shape | relative energy (kcal/mol)
1: C1-N2-C3-C4 -44°; C3-C4-O5-H20 -77°; C8-C9-S10-N11 177°; C9-S10-N11-H25 -81°; hydrogen bond N11-H···N2 2.20 Å | 0.00
2: C1-N2-C3-C4 74°; C3-C4-O5-H20 -75°; C8-C9-S10-N11 65°; C9-S10-N11-H25 110°; hydrogen bond N2-H···O13 2.27 Å | 0.24
3: C1-N2-C3-C4 80°; C3-C4-O5-H20 -165°; C8-C9-S10-N11 -59°; C9-S10-N11-H25 -52° | 0.44
4: C1-N2-C3-C4 72°; C3-C4-O5-H20 -74°; C8-C9-S10-N11 -59°; C9-S10-N11-H25 66° | 0.45
5: C1-N2-C3-C4 158°; C3-C4-O5-H20 -73°; C8-C9-S10-N11 59°; C9-S10-N11-H25 114° | 1.91